Tautomers, computed (isolated molecules, 298.15 K, ±1.4 to 4 kJ/mol)

tautomer A: tautomer B | ΔH (A to B) (kJ/mol) | ΔG (A to B) (kJ/mol)
CNc1cncnc1CC(O)C=O: CNC1=CNC=NC1=CC(O)C=O | 78.5 | 73.7
CNc1cncnc1CC(O)C=O: CNC1=CNC=NC1=CC(O)=CO | 90.8 | 86.5
CNc1cncnc1CC(O)C=O: CNC1=CN=CNC1=CC(O)C=O | 71.3 | 69.7
CNc1cncnc1CC(O)C=O: CNc1cncnc1CC(O)=CO | 22.6 | 21.0
CNc1cncnc1N(C(=O)Nc1nncnc1OC)C(F)F: CNc1cncnc1N(C(O)=Nc1nncnc1OC)C(F)F | 23.3 | 23.9
CNc1cncnc1N(C(=O)Nc1nncnc1OC)C(F)F: CNc1cncnc1N(C(=O)N=c1[nH]ncnc1OC)C(F)F | -1.6 | -1.3
CNc1cnn[nH]1: CN=c1cn[nH][nH]1 | 76.6 | 77.5
CNc1cnn[nH]1: CNc1cn[nH]n1 | -23.7 | -23.7
CNc1cnn[nH]1: CNc1c[nH]nn1 | -7.6 | -7.5
CNc1cnnc(C#N)c1C(=O)Nc1conn1: CN=C1C=NN=C(C#N)C1C(O)=Nc1conn1 | 166.9 | 164.0
CNc1cnnc(C#N)c1C(=O)Nc1conn1: CN=C1C=NN=C(C#N)C1C(=O)Nc1conn1 | 129.0 | 124.0
CNc1cnnc(C#N)c1C(=O)Nc1conn1: CN=c1cn[nH]c(C#N)c1C(=O)Nc1conn1 | 27.7 | 27.0
CNc1cnnc(C(=O)OCNC(=O)c2cccs2)c1CN: CNc1cnnc(C(=O)OCN=C(O)c2cccs2)c1CN | 52.0 | 51.1
CNc1cnnc(C(=O)OCNC(=O)c2cccs2)c1CN: CN=c1cn[nH]c(C(=O)OCN=C(O)c2cccs2)c1CN | 84.6 | 86.5
CNc1cnnc(C(=O)OCNC(=O)c2cccs2)c1CN: CN=c1cn[nH]c(C(=O)OCNC(=O)c2cccs2)c1CN | 42.3 | 39.7
CNc1cnnnc1: CN=c1cn[nH]nc1 | 19.0 | 18.3
CNc1cnon1: CN=c1cno[nH]1 | 88.9 | 88.4
CNc1csc(NN)c1: CNC1=CSC(=NN)C1 | -4.7 | -4.8
CNc1n[nH]c(OC)n1: CNc1nnc(OC)[nH]1 | 36.3 | 36.7
CNc1n[nH]c(OC)n1: CNc1nc(OC)n[nH]1 | 8.0 | 8.1
CNc1n[nH]c2ncc(S(=O)(=O)Nc3ccccc3F)cc12: CN=C1NN=C2N=CC(S(=O)(=O)Nc3ccccc3F)=CC21 | 162.4 | 161.8
CNc1n[nH]c2ncc(S(=O)(=O)Nc3ccccc3F)cc12: CNc1nnc2[nH]cc(S(=O)(=O)Nc3ccccc3F)cc1-2 | 78.8 | 79.0
CNc1n[nH]c2ncc(S(=O)(=O)Nc3ccccc3F)cc12: CN=c1[nH][nH]c2ncc(S(=O)(=O)Nc3ccccc3F)cc12 | 68.3 | 69.5
CNc1n[nH]c2ncc(S(=O)(=O)Nc3ccccc3F)cc12: CNc1[nH]nc2ncc(S(=O)(=O)Nc3ccccc3F)cc12 | 43.1 | 43.2
CNc1nc(N)n[nH]1: CNc1nnc(N)[nH]1 | 36.9 | 37.0
CNc1nc(N)n[nH]1: CNc1n[nH]c(=N)[nH]1 | 54.6 | 55.4
CNc1nc(N)n[nH]1: CN=c1[nH]nc(N)[nH]1 | 55.0 | 55.3